## Proton affinities, computed (gas phase, 298.15 K, ±1.8 kJ/mol)

### NC(=O)C1CCC([N+](=O)[O-])C1

ion formed,atom,proton affinity (kJ/mol)
NC(=[OH+])C1CCC([N+](=O)[O-])C1,O,909.0

### NC1CCC(N)C1

ion formed,atom,proton affinity (kJ/mol)
NC1CCC([NH3+])C1,N,988.9

### NC1CCC(O)C1

ion formed,atom,proton affinity (kJ/mol)
[NH3+]C1CCC(O)C1,N,957.0